## Calculated bond dissociation enthalpy by substituent (gas phase, 298.15 K, ±0.6 kcal/mol)

substituent: molecule | product | bond dissociation enthalpy (kcal/mol)
amino: NCc1cccc(-c2ccc(N)cc2)c1 | NCc1c[c]cc(-c2ccc(N)cc2)c1 + [H] | 112.3
chloro: Nc1ccc(-c2cccc(CCl)c2)cc1 | Nc1ccc(-c2c[c]cc(CCl)c2)cc1 + [H] | 112.7
H: Cc1cccc(-c2ccc(N)cc2)c1 | Cc1c[c]cc(-c2ccc(N)cc2)c1 + [H] | 112.3
hydroxymethyl: Nc1ccc(-c2cccc(CCO)c2)cc1 | Nc1ccc(-c2c[c]cc(CCO)c2)cc1 + [H] | 112.4
methylthio: CSCc1cccc(-c2ccc(N)cc2)c1 | CSCc1c[c]cc(-c2ccc(N)cc2)c1 + [H] | 112.5
aminomethyl: NCCc1cccc(-c2ccc(N)cc2)c1 | NCCc1c[c]cc(-c2ccc(N)cc2)c1 + [H] | 112.3

methoxy: CC#CCC(N)(O)OC | CC#CC[C](O)OC + [NH2] | 92.6
cyclopropyl: CC#CCC(N)(O)C1CC1 | CC#CC[C](O)C1CC1 + [NH2] | 88.9
methylthio: CC#CCC(N)(O)SC | CC#CC[C](O)SC + [NH2] | 85.1
fluoro: CC#CCC(N)(O)F | CC#CC[C](O)F + [NH2] | 97.2
cyclobutyl: CC#CCC(N)(O)C1CCC1 | CC#CC[C](O)C1CCC1 + [NH2] | 89.0
4-chlorophenyl: CC#CCC(N)(O)c1ccc(Cl)cc1 | CC#CC[C](O)c1ccc(Cl)cc1 + [NH2] | 78.2
H: CC#CCC(N)O | CC#CC[CH]O + [NH2] | 89.9

benzyl: O=Cc1nc2ccc(Cc3ccccc3)cc2[nH]1 | O=Cc1nc2ccc(Cc3ccccc3)[c]c2[nH]1 + [H] | 114.0
methoxycarbonyl: COC(=O)c1ccc2nc(C=O)[nH]c2c1 | COC(=O)c1[c]c2[nH]c(C=O)nc2cc1 + [H] | 115.0
methylthio: CSc1ccc2nc(C=O)[nH]c2c1 | CSc1[c]c2[nH]c(C=O)nc2cc1 + [H] | 112.6
hydroxymethyl: O=Cc1nc2ccc(CO)cc2[nH]1 | O=Cc1nc2ccc(CO)[c]c2[nH]1 + [H] | 114.9
ethynyl: C#Cc1ccc2nc(C=O)[nH]c2c1 | C#Cc1[c]c2[nH]c(C=O)nc2cc1 + [H] | 115.3
methyl: Cc1ccc2nc(C=O)[nH]c2c1 | Cc1[c]c2[nH]c(C=O)nc2cc1 + [H] | 113.9
amino: Nc1ccc2nc(C=O)[nH]c2c1 | Nc1[c]c2[nH]c(C=O)nc2cc1 + [H] | 114.7
dimethylamino: CN(C)c1ccc2nc(C=O)[nH]c2c1 | CN(C)c1[c]c2[nH]c(C=O)nc2cc1 + [H] | 113.0
methylsulfonyl: CS(=O)(=O)c1ccc2nc(C=O)[nH]c2c1 | CS(=O)(=O)c1[c]c2[nH]c(C=O)nc2cc1 + [H] | 115.9
trifluoromethyl: O=Cc1nc2ccc(C(F)(F)F)cc2[nH]1 | O=Cc1nc2ccc(C(F)(F)F)[c]c2[nH]1 + [H] | 115.5
ethyl: CCc1ccc2nc(C=O)[nH]c2c1 | CCc1[c]c2[nH]c(C=O)nc2cc1 + [H] | 113.9
acetamido: CC(=O)Nc1ccc2nc(C=O)[nH]c2c1 | CC(=O)Nc1[c]c2[nH]c(C=O)nc2cc1 + [H] | 114.4
acetyl: CC(=O)c1ccc2nc(C=O)[nH]c2c1 | CC(=O)c1[c]c2[nH]c(C=O)nc2cc1 + [H] | 113.3
vinyl: C=Cc1ccc2nc(C=O)[nH]c2c1 | C=Cc1[c]c2[nH]c(C=O)nc2cc1 + [H] | 113.9
phenyl: O=Cc1nc2ccc(-c3ccccc3)cc2[nH]1 | O=Cc1nc2ccc(-c3ccccc3)[c]c2[nH]1 + [H] | 113.9
tert-butyl: CC(C)(C)c1ccc2nc(C=O)[nH]c2c1 | CC(C)(C)c1[c]c2[nH]c(C=O)nc2cc1 + [H] | 112.7
isopropyl: CC(C)c1ccc2nc(C=O)[nH]c2c1 | CC(C)c1[c]c2[nH]c(C=O)nc2cc1 + [H] | 113.6
bromo: O=Cc1nc2ccc(Br)cc2[nH]1 | O=Cc1nc2ccc(Br)[c]c2[nH]1 + [H] | 115.2
acetoxy: CC(=O)Oc1ccc2nc(C=O)[nH]c2c1 | CC(=O)Oc1[c]c2[nH]c(C=O)nc2cc1 + [H] | 114.0
H: O=Cc1nc2ccccc2[nH]1 | O=Cc1nc2ccc[c]c2[nH]1 + [H] | 113.9